Bonds broken and formed (computed, isolated molecules, 298.15 K, bond dissociation enthalpies in kJ/mol, ±1.9 kJ/mol):

CC(O)C(C)(C)C + ammonia, N -> CC(C)(C)C(C)(N)O + hydrogen, [H][H]: ΔH 43.4 kJ/mol
  broken: C-H in CC(O)C(C)(C)C 393.6, N-H in ammonia, N 448.6
  formed: C-N in CC(C)(C)C(C)(N)O 363.4, H-H in hydrogen, [H][H] 435.4

CSCC(C)CN + ammonia, N -> CSCN + CCCN: ΔH 40.9 kJ/mol
  broken: C-C in CSCC(C)CN 339.5, N-H in ammonia, N 448.6
  formed: C-N in CSCN 332.5, C-H in CCCN 414.7

C=CCS + chloromethane, CCl -> CC=CCS + hydrogen chloride, Cl: ΔH -42.1 kJ/mol
  broken: C-H in C=CCS 466.2, C-Cl in chloromethane, CCl 349.7
  formed: C-C in CC=CCS 426.9, H-Cl in hydrogen chloride, Cl 431.1

C=CC1CCC(C=O)C1 + hydrogen bromide, Br -> O=CBr + vinylcyclopentane, C=CC1CCCC1: ΔH 16.4 kJ/mol
  broken: C-C in C=CC1CCC(C=O)C1 337.3, Br-H in hydrogen bromide, Br 364.7
  formed: C-Br in O=CBr 283.1, C-H in vinylcyclopentane, C=CC1CCCC1 402.5